## Electron affinities of radicals (computed, isolated molecules, 298.15 K, ±2 kJ/mol)

radical: anion; electron affinity (kJ/mol)
- [CH2]C(=O)Nc1coc(OC(C)=O)n1: [CH2-]C(=O)Nc1coc(OC(C)=O)n1; 189
- CC(=O)[N]c1coc(OC(C)=O)n1: CC(=O)[N-]c1coc(OC(C)=O)n1; 284
- [CH2]C(=O)Oc1nc(NC(C)=O)co1: [CH2-]C(=O)Oc1nc(NC(C)=O)co1; 246